**Conformers (calculated, isolated molecules, atoms numbered as in the SMILES, hydrogens last, ±0.4 kJ/mol)**

C[S@@](=O)[C@@H](Br)Cc1ccc(C#N)cc1:

conformer: shape, relative energy (kJ/mol)
1: C1-S2-C4-Br5 73°; S2-C4-C6-C7 -59°; C4-C6-C7-C8 87°, 0.00
2: C1-S2-C4-Br5 70°; S2-C4-C6-C7 169°; C4-C6-C7-C8 102°, 2.01
3: C1-S2-C4-Br5 76°; S2-C4-C6-C7 95°; C4-C6-C7-C8 82°, 11.24

C[S@@](=O)[C@@H](Br)Cc1ccncc1:

1: C1-S2-C4-Br5 73°; S2-C4-C6-C7 -60°; C4-C6-C7-C8 87°, 0.00
2: C1-S2-C4-Br5 70°; S2-C4-C6-C7 170°; C4-C6-C7-C8 100°, 0.77

C[S@@](=O)[C@H](Br)Cc1ccncc1:

1: C1-S2-C4-Br5 70°; S2-C4-C6-C7 -158°; C4-C6-C7-C8 80°, 0.00
2: C1-S2-C4-Br5 -50°; S2-C4-C6-C7 -61°; C4-C6-C7-C8 -80°, 2.87
3: C1-S2-C4-Br5 -54°; S2-C4-C6-C7 -171°; C4-C6-C7-C8 77°, 5.73
4: C1-S2-C4-Br5 51°; S2-C4-C6-C7 66°; C4-C6-C7-C8 82°, 8.57
5: C1-S2-C4-Br5 -62°; S2-C4-C6-C7 72°; C4-C6-C7-C8 96°, 16.28

C[S@@](=O)C[C@@H](Br)B(O)O:

1: C1-S2-C4-C5 -72°; S2-C4-C5-Br6 145°; C4-C5-B7-O8 -121°; C5-B7-O8-H16 -1°; C5-B7-O9-H17 2°; hydrogen bond O9-H···O3 1.77 Å, 0.00
2: C1-S2-C4-C5 -59°; S2-C4-C5-Br6 -166°; C4-C5-B7-O8 113°; C5-B7-O8-H16 -179°; C5-B7-O9-H17 2°, 10.34
3: C1-S2-C4-C5 -78°; S2-C4-C5-Br6 -180°; C4-C5-B7-O8 144°; C5-B7-O8-H16 179°; C5-B7-O9-H17 178°, 16.86
4: C1-S2-C4-C5 -155°; S2-C4-C5-Br6 -67°; C4-C5-B7-O8 55°; C5-B7-O8-H16 -179°; C5-B7-O9-H17 -179°, 22.17

C[S@@](=O)C[C@H](Br)B(O)O:

1: C1-S2-C4-C5 -179°; S2-C4-C5-Br6 -157°; C4-C5-B7-O8 -31°; C5-B7-O8-H16 -6°; C5-B7-O9-H17 177°; hydrogen bond O8-H···O3 1.71 Å, 0.00
2: C1-S2-C4-C5 -125°; S2-C4-C5-Br6 -179°; C4-C5-B7-O8 35°; C5-B7-O8-H16 176°; C5-B7-O9-H17 11°, 10.34
3: C1-S2-C4-C5 -64°; S2-C4-C5-Br6 -154°; C4-C5-B7-O8 22°; C5-B7-O8-H16 176°; C5-B7-O9-H17 -3°, 14.51

C[S@@](=O)CC(Br)Br:

1: C1-S2-C4-C5 -168°; S2-C4-C5-Br6 -67°, 0.00
2: C1-S2-C4-C5 -73°; S2-C4-C5-Br6 -146°, 7.51
3: C1-S2-C4-C5 55°; S2-C4-C5-Br6 54°, 8.41
4: C1-S2-C4-C5 111°; S2-C4-C5-Br6 -64°, 13.20
5: C1-S2-C4-C5 159°; S2-C4-C5-Br6 -174°, 13.92